# Isomers of C9H14O, computed (isolated molecules, 298.15 K, machine-learned potential, ±0.02 eV)

isomer: ΔH relative to the lowest isomer listed (eV)
CC(C)CCc1ccco1: 0.000
C=CC/C=C(\O)CCC=C: 1.187
C#C[C@H]1CC[C@H](COC)C1: 1.752